# Conformers (computed, gas phase, atoms numbered as in the SMILES, hydrogens last, ±0.1 kcal/mol)

## C(=C/c1ccco1)/c1ccncc1

conformer,shape,relative energy (kcal/mol)
1,C1-C2-C3-C4 12°; C2-C1-C8-C9 54°,0.00
2,C1-C2-C3-C4 174°; C2-C1-C8-C9 -43°,0.12

## C(=C\c1ccco1)/c1ccncc1

conformer,shape,relative energy (kcal/mol)
1,C1-C2-C3-C4 -180°; C2-C1-C8-C9 -180°,0.00
2,C1-C2-C3-C4 0°; C2-C1-C8-C9 180°,1.36

## C(=C/c1cccs1)/Cc1ccccc1

conformer,shape,relative energy (kcal/mol)
1,C1-C2-C3-C4 -28°; C2-C1-C8-C9 99°; C1-C8-C9-C10 -25°,0.00
2,C1-C2-C3-C4 -32°; C2-C1-C8-C9 101°; C1-C8-C9-C10 -25°,0.00
3,C1-C2-C3-C4 -26°; C2-C1-C8-C9 99°; C1-C8-C9-C10 151°,0.02
4,C1-C2-C3-C4 32°; C2-C1-C8-C9 140°; C1-C8-C9-C10 101°,0.61
5,C1-C2-C3-C4 38°; C2-C1-C8-C9 127°; C1-C8-C9-C10 104°,0.70

## C(=C\c1cccs1)/Cc1ccccc1

conformer,shape,relative energy (kcal/mol)
1,C1-C2-C3-C4 -180°; C2-C1-C8-C9 0°; C1-C8-C9-C10 89°,0.00
2,C1-C2-C3-C4 180°; C2-C1-C8-C9 120°; C1-C8-C9-C10 99°,0.39
3,C1-C2-C3-C4 0°; C2-C1-C8-C9 0°; C1-C8-C9-C10 89°,1.22
4,C1-C2-C3-C4 10°; C2-C1-C8-C9 121°; C1-C8-C9-C10 -54°,1.30
5,C1-C2-C3-C4 -14°; C2-C1-C8-C9 121°; C1-C8-C9-C10 94°,1.58

## C=C(C)/C=C\C

conformer,shape,relative energy (kcal/mol)
1,C1-C2-C4-C5 -45°,0.00
2,C1-C2-C4-C5 179°,0.25

## C=C(C)/C=C/C#CC

conformer,shape,relative energy (kcal/mol)
1,C1-C2-C4-C5 180°,0.00
2,C1-C2-C4-C5 35°,3.14